**Heats of reaction, computed (gas phase, 298.15 K, ±0.8 kcal/mol)**

reaction	type	ΔH (kcal/mol)	ΔG (kcal/mol)
CC(CCC=O)c1ccccc1 + methylamine (CN) → CN=CCCC(C)c1ccccc1 + water (O)	imine formation with methylamine	-3.9	-2.9